Reaction enthalpies from bond strengths (calculated, isolated molecules, 298.15 K, bond dissociation enthalpies in kcal/mol, ±0.6 kcal/mol)

C#CC1COC(c2ccccc2)C1 + hydrogen chloride, Cl → chloroacetylene, C#CCl + c1ccc(C2CCCO2)cc1; broken C-C in C#CC1COC(c2ccccc2)C1 122.7, Cl-H in hydrogen chloride, Cl 103.0; formed C-Cl in chloroacetylene, C#CCl 109.6, C-H in c1ccc(C2CCCO2)cc1 98.1; ΔH 225.7 - 207.7 = 18.0 kcal/mol